Geometry (calculated, gas phase, Å, at the energy minimum)

33
C9H14N2O5S3
H -1.9267 -0.4977 0.8773
O -2.2642 -2.2833 -0.4518
C 1.3818 2.2571 -2.4877
O -0.6454 -2.3125 -2.3500
H 1.9404 -0.1474 1.7154
O -0.0640 -2.1160 2.2666
S -0.2597 -0.6940 2.4093
H 1.2092 1.1109 2.7574
H 1.7568 -0.4305 3.4741
C -1.9240 1.9652 -0.2205
H -1.8263 3.0459 -0.3015
C 1.3301 0.0444 2.5933
H 1.0578 1.8714 -3.4521
S -1.6025 1.2150 -1.8519
H -0.0194 1.8827 0.7940
C -1.0102 1.4412 0.8786
H -2.9614 1.7307 0.0130
N 2.3230 -3.6234 -0.8400
C 1.1624 1.2529 -1.3923
S -0.9434 -2.1855 -0.9656
H 0.1008 -0.2248 -2.4475
H -0.2542 -3.3835 0.8081
H 0.7857 3.1459 -2.2817
O -1.1148 -0.2065 3.4480
O 1.9217 1.1464 -0.4527
H -1.4255 1.7430 1.8403
C -0.1625 -0.6500 -0.3635
N -0.0935 -3.4065 -0.1996
H 0.8559 -0.9466 -0.1005
H 2.4325 2.5289 -2.5108
C -0.9139 -0.0834 0.8560
C 1.2083 -3.5304 -0.5372
C -0.0547 0.3404 -1.5247

Structure: CC(=O)[C@@H]1SCC[C@H](S(C)(=O)=O)[C@H]1S(=O)(=O)NC#N